Calculated bond dissociation enthalpies of N#Cc1nnncc1N (isolated molecules, 298.15 K, from a machine-learned potential, ±0.02 eV)

bond: radicals formed; bond dissociation enthalpy (eV)
C-C: [C]#N + Nc1[c]nnnc1; 5.373
C-N: N#Cc1[c]cnnn1 + amino radical, [NH2]; 4.798
C-H: N#Cc1nnn[c]c1N + hydrogen atom, [H]; 4.590
N-H: N#Cc1nnncc1[NH] + hydrogen atom, [H]; 4.326